Reaction enthalpies from bond strengths (calculated, gas phase, 298.15 K, bond dissociation enthalpies in kcal/mol, from a machine-learned potential, ±0.6 kcal/mol)

CCc1cccc(C=CCC(C)(C)C)c1 + hydrogen sulfide, S → CC(C)(C)CC=Cc1cccc(S)c1 + ethane, CC; broken C-C in CCc1cccc(C=CCC(C)(C)C)c1 102.0, S-H in hydrogen sulfide, S 90.9; formed C-S in CC(C)(C)CC=Cc1cccc(S)c1 87.6, C-H in ethane, CC 101.0; ΔH 192.9 - 188.6 = 4.3 kcal/mol

CCc1cccc(C=CCCN)c1 + methane, C → CCCc1cccc(C=CCCN)c1 + hydrogen, [H][H]; broken C-H in CCc1cccc(C=CCCN)c1 101.6, C-H in methane, C 104.7; formed C-C in CCCc1cccc(C=CCCN)c1 89.7, H-H in hydrogen, [H][H] 104.1; ΔH 206.3 - 193.8 = 12.5 kcal/mol

CCc1cccc(C=CCN(C)C)c1 + hydrogen sulfide, S → CN(C)CC=Cc1cccc(S)c1 + ethane, CC; broken C-C in CCc1cccc(C=CCN(C)C)c1 102.1, S-H in hydrogen sulfide, S 90.9; formed C-S in CN(C)CC=Cc1cccc(S)c1 87.6, C-H in ethane, CC 101.0; ΔH 193.0 - 188.6 = 4.4 kcal/mol

CCc1cccc(C=CCN)c1 + methane, C → ethane, CC + Cc1cccc(C=CCN)c1; broken C-C in CCc1cccc(C=CCN)c1 77.5, C-H in methane, C 104.7; formed C-C in ethane, CC 90.0, C-H in Cc1cccc(C=CCN)c1 89.5; ΔH 182.2 - 179.5 = 2.7 kcal/mol